# Computed geometry and vibrations of CC(=O)NC[C@@H](OC(C)=O)C(C)(C)C, C10H19NO3 (gas phase, Å, at the energy minimum)

33
CC(=O)NC[C@@H](OC(C)=O)C(C)(C)C C10H19NO3
H 0.46 1.63 2.07
C -2.45 1.78 -0.50
C 1.11 1.80 1.21
C -0.28 -2.49 -0.45
H -4.46 2.38 -0.83
H 1.99 2.34 1.55
H -0.54 -4.53 -0.99
H -0.33 -0.14 -1.95
C -0.48 0.43 -1.03
H 2.62 -1.30 1.26
H -4.33 0.75 -0.14
N -1.89 0.57 -0.76
C 0.27 -3.84 -0.80
H -0.11 1.43 -1.19
O -1.46 -2.24 -0.32
H 1.54 -0.61 2.47
H -2.41 -0.27 -0.59
H 2.08 1.37 -1.32
H 0.57 2.44 0.51
C 2.51 0.71 -0.57
H 0.91 -3.76 -1.68
O -1.83 2.83 -0.57
H 2.78 -0.23 -1.05
H 3.06 0.20 2.10
C 1.54 0.47 0.59
C 0.28 -0.26 0.11
C -3.91 1.75 -0.13
O 0.69 -1.59 -0.29
H 3.42 1.18 -0.19
H -0.40 -0.38 0.96
H -4.03 2.18 0.86
H 0.88 -4.21 0.02
C 2.23 -0.37 1.67

Frequencies (harmonic, cm-1): 39, 43, 49, 60, 71, 86, 98, 108, 153, 208, 221, 250, 254, 266, 285, 295, 307, 368, 381, 398, 456, 485, 497, 551, 566, 618, 641, 662, 668, 785, 858, 922, 952, 956, 957, 969, 978, 1005, 1028, 1047, 1060, 1069, 1075, 1097, 1103, 1138, 1232, 1264, 1266, 1292, 1306, 1315, 1338, 1384, 1402, 1403, 1409, 1416, 1419, 1437, 1480, 1481, 1482, 1488, 1494, 1494, 1495, 1497, 1513, 1520, 1529, 1557, 1737, 1777, 3028, 3031, 3036, 3057, 3058, 3064, 3065, 3100, 3104, 3110, 3117, 3120, 3126, 3141, 3144, 3146, 3148, 3180, 3636
Zero-point energy: 753 kJ/mol
Entropy at 298.15 K (vibrations below 60 cm^-1 counted as 60): 553.9 J/(mol K)
Rotational constants (GHz): 0.783, 0.518, 0.351